# Calculated electron affinities of radicals (gas phase, 298.15 K, ±0.02 eV)

radical: anion; electron affinity (eV)
- [C]#CC1CCCC(C#C)C1: [C-]#CC1CCCC(C#C)C1; 3.105